Electron affinities of radicals (calculated, isolated molecules, 298.15 K, ±0.6 kcal/mol)

radical: anion | electron affinity (kcal/mol)
- [CH2]C(=O)Oc1ccc(C(=O)O)cn1: [CH2-]C(=O)Oc1ccc(C(=O)O)cn1 | 60.7
- CC(=O)Oc1ccc(C([O])=O)cn1: CC(=O)Oc1ccc(C(=O)[O-])cn1 | 92.3